Heats of reaction, calculated (gas phase, 298.15 K, ±0.7 kcal/mol)

{"reaction": "CSN1CCC(C#N)CC1=O + chlorine (ClCl) = N#CC1CCN(SCCl)C(=O)C1 + hydrogen chloride (Cl)", "delta_h_kcal_per_mol": -27.5, "delta_g_kcal_per_mol": -26.6}